Electron affinities of radicals (computed, gas phase, 298.15 K, ±3 kJ/mol)

radical: anion | electron affinity (kJ/mol)
COc1ccc(-c2cccc(C[NH])c2)cc1: COc1ccc(-c2cccc(C[NH-])c2)cc1 | 103